Computed conformers (isolated molecules, atoms numbered as in the SMILES, hydrogens last, from a machine-learned potential, ±0.1 kcal/mol)

**O=S(=O)(c1ncns1)[C@@H]1C[C@@H]2CCS[C@@H]2[C@@H]2CCO[C@@H]2CN1**

| conformer | shape | energy above the lowest (kcal/mol) |
| --- | --- | --- |
| 1 | O1-S2-C4-N5 165°; O1-S2-C9-C10 64° | 0.00 |
| 2 | O1-S2-C4-N5 51°; O1-S2-C9-C10 -51° | 0.02 |
| 3 | O1-S2-C4-N5 63°; O1-S2-C9-C10 175° | 0.06 |
| 4 | O1-S2-C4-N5 172°; O1-S2-C9-C10 73° | 0.87 |
| 5 | O1-S2-C4-N5 170°; O1-S2-C9-C10 74° | 2.36 |

**O=S(=O)(c1ncns1)[C@@H]1C[C@@H]2CCS[C@H]2[C@@H]2CCO[C@@H]2CN1**

| conformer | shape | energy above the lowest (kcal/mol) |
| --- | --- | --- |
| 1 | O1-S2-C4-N5 169°; O1-S2-C9-C10 66° | 0.00 |
| 2 | O1-S2-C4-N5 167°; O1-S2-C9-C10 65° | 0.89 |
| 3 | O1-S2-C4-N5 171°; O1-S2-C9-C10 74° | 0.99 |
| 4 | O1-S2-C4-N5 -63°; O1-S2-C9-C10 -56° | 1.44 |
| 5 | O1-S2-C4-N5 167°; O1-S2-C9-C10 67° | 1.52 |

**O=S(=O)(c1ncns1)[C@@H]1C[C@@H]2CCS[C@H]2[C@@H]2CCO[C@H]2CN1**

| conformer | shape | energy above the lowest (kcal/mol) |
| --- | --- | --- |
| 1 | O1-S2-C4-N5 -166°; O1-S2-C9-C10 44° | 0.00 |
| 2 | O1-S2-C4-N5 -54°; O1-S2-C9-C10 43° | 0.75 |
| 3 | O1-S2-C4-N5 -65°; O1-S2-C9-C10 -71° | 1.89 |
| 4 | O1-S2-C4-N5 180°; O1-S2-C9-C10 175° | 2.45 |
| 5 | O1-S2-C4-N5 -54°; O1-S2-C9-C10 40° | 2.51 |

**O=S(=O)(c1ncns1)[C@@H]1C[C@@H]2CCS[C@H]2[C@H]2CCO[C@@H]2CN1**

| conformer | shape | energy above the lowest (kcal/mol) |
| --- | --- | --- |
| 1 | O1-S2-C4-N5 -61°; O1-S2-C9-C10 -67° | 0.00 |
| 2 | O1-S2-C4-N5 162°; O1-S2-C9-C10 66° | 1.12 |
| 3 | O1-S2-C4-N5 -170°; O1-S2-C9-C10 -167° | 1.65 |
| 4 | O1-S2-C4-N5 44°; O1-S2-C9-C10 75° | 2.37 |

**O=S(=O)(c1ncns1)c1nc(CO)ns1**

| conformer | shape | energy above the lowest (kcal/mol) |
| --- | --- | --- |
| 1 | O1-S2-C4-N5 -178°; O1-S2-C9-N10 48°; N10-C11-C12-O13 174°; C11-C12-O13-H19 17°; hydrogen bond O13-H···N14 2.16 Å | 0.00 |
| 2 | O1-S2-C4-N5 -179°; O1-S2-C9-N10 51°; N10-C11-C12-O13 69°; C11-C12-O13-H19 -167° | 2.45 |

**O=S(=O)(c1ncon1)C1CCCCC1**

| conformer | shape | energy above the lowest (kcal/mol) |
| --- | --- | --- |
| 1 | O1-S2-C4-N5 60°; O1-S2-C9-C10 -174°; S2 on C9 equatorial | 0.00 |
| 2 | O1-S2-C4-N5 51°; O1-S2-C9-C10 43°; S2 on C9 equatorial | 0.21 |
| 3 | O1-S2-C4-N5 172°; O1-S2-C9-C10 -178°; S2 on C9 equatorial | 0.79 |
| 4 | O1-S2-C4-N5 -172°; O1-S2-C9-C10 56° | 5.51 |